Distorted molecules: computed positions (Å) and forces (kJ/mol/Å, ±0.9); atoms in the order of the SMILES, hydrogens last

# C1CSCS1

Energy above the relaxed shape: 63.1 kJ/mol

atom x y z Fx Fy Fz
C1 0.399 0.474 1.122 -214.0 -265.5 -332.9
C2 -1.036 0.357 0.459 289.6 522.1 -137.8
S3 -0.788 0.375 -1.398 -3.1 -26.7 158.4
C4 0.603 -0.786 -1.306 134.5 67.3 -175.8
S5 1.298 -0.919 0.356 5.6 -10.8 16.4
H6 0.893 1.356 0.935 69.9 197.3 -41.1
H7 0.345 0.231 2.108 -12.9 -44.1 280.8
H8 -1.561 1.316 0.677 6.9 -67.3 -17.1
H9 -1.593 -0.415 0.743 -183.7 -320.1 123.5
H10 0.310 -1.771 -1.711 27.2 41.7 42.1
H11 1.412 -0.316 -1.982 -120.2 -94.0 83.3

# CC(C)(C)/N=C/C=C\[SiH3]

Energy above the relaxed shape: 49.5 kJ/mol

atom x y z Fx Fy Fz
C1 -1.080 0.646 -1.746 111.4 119.1 47.7
C2 -0.653 -0.570 -0.946 161.2 227.9 100.8
C3 -0.009 -1.564 -1.842 146.5 -160.4 123.6
C4 -1.816 -1.080 -0.191 -112.5 -301.8 35.8
N5 0.291 -0.002 0.127 -239.0 7.1 -89.3
C6 1.465 -0.401 0.259 143.5 -113.1 -97.7
C7 2.310 0.177 1.276 -48.6 160.1 232.2
C8 1.810 1.124 2.184 256.7 -165.4 -110.2
Si9 0.127 1.815 2.186 -31.6 88.6 -26.1
H10 -1.515 1.417 -1.102 10.4 -21.1 -0.6
H11 -0.238 1.119 -2.286 -23.9 -31.7 32.2
H12 -1.796 0.384 -2.466 -106.4 -47.5 -100.6
H13 -0.699 -1.913 -2.550 -99.5 -44.0 -100.8
H14 0.866 -1.199 -2.380 -8.2 26.1 9.0
H15 0.335 -2.475 -1.259 -37.0 89.2 -56.5
H16 -1.499 -1.975 0.445 -40.2 106.3 -69.4
H17 -2.577 -1.489 -0.918 59.3 44.1 68.6
H18 -2.313 -0.385 0.471 16.7 39.8 -5.1
H19 1.922 -1.165 -0.411 -21.1 34.8 41.7
H20 3.325 -0.208 1.376 -17.0 21.3 -8.5
H21 2.560 1.498 2.916 -63.2 -30.2 -47.9
H22 -0.145 2.604 0.971 -10.0 -7.1 -5.3
H23 0.128 2.834 3.268 -4.6 -12.1 12.7
H24 -0.889 0.828 2.471 -43.0 -30.0 14.1

# C=C[C@H](N/C=C\C(C)(C)C)C1CC1

Energy above the relaxed shape: 51.4 kJ/mol

atom x y z Fx Fy Fz
C1 -1.347 -3.515 -1.441 -46.8 -28.1 40.4
C2 -1.680 -2.504 -0.644 59.5 36.8 -3.0
C3 -1.271 -1.089 -0.881 -88.4 81.9 -183.2
N4 -0.529 -0.521 0.206 169.6 -42.2 75.4
C5 0.775 -1.071 0.428 -44.6 147.7 55.5
C6 1.858 -0.481 0.979 -156.9 114.1 -55.8
C7 1.973 0.989 1.368 41.2 -11.9 38.2
C8 3.346 1.237 1.946 91.3 -278.3 25.4
C9 1.858 1.921 0.168 -304.6 104.2 47.0
C10 0.980 1.342 2.472 -112.8 100.4 -49.3
C11 -2.525 -0.181 -1.111 272.6 -84.6 -92.5
C12 -3.080 -0.084 -2.477 -71.3 31.9 20.3
C13 -2.322 1.090 -1.910 -69.1 -38.0 37.4
H14 -0.766 -3.334 -2.324 18.6 -7.8 -30.3
H15 -1.685 -4.527 -1.216 17.6 24.1 -17.9
H16 -2.210 -2.642 0.265 -54.4 -36.0 62.7
H17 -0.699 -1.098 -1.852 -23.9 22.7 58.7
H18 -0.527 0.493 0.220 -12.7 -28.4 -18.2
H19 0.877 -2.090 0.195 -22.7 -115.0 -37.0
H20 2.706 -1.089 1.103 92.7 -64.2 15.6
H21 3.566 0.539 2.790 -35.5 46.4 -37.1
H22 3.522 2.201 2.289 1.5 184.9 51.3
H23 4.119 0.990 1.223 11.5 11.1 -30.2
H24 2.556 1.724 -0.601 78.3 -26.0 -66.9
H25 0.797 1.866 -0.287 153.3 4.7 45.2
H26 1.943 2.978 0.522 14.8 -70.0 -33.7
H27 1.110 0.715 3.340 28.2 -6.6 30.0
H28 1.047 2.433 2.755 5.2 -107.6 -18.4
H29 -0.060 1.158 2.145 35.6 17.5 11.6
H30 -3.146 -0.180 -0.279 -117.8 22.1 117.5
H31 -2.594 -0.636 -3.250 8.3 -32.1 -32.9
H32 -4.159 0.006 -2.539 22.1 -2.2 -23.7
H33 -1.361 1.301 -2.334 32.1 5.1 2.6
H34 -2.918 1.931 -1.603 7.9 23.5 -4.9

# C#CC/C=C\C=N\B(O)O

Energy above the relaxed shape: 178.2 kJ/mol

atom x y z Fx Fy Fz
C1 0.629 -0.901 4.132 -225.2 -177.2 701.0
C2 1.029 -0.526 3.111 51.9 91.6 -434.2
C3 1.287 -0.242 1.737 333.7 490.7 10.8
C4 0.745 1.164 1.222 312.4 -288.8 692.9
C5 0.045 1.354 0.213 -387.3 169.2 -639.7
C6 -0.263 0.355 -0.826 -136.9 143.1 -238.3
N7 -0.913 0.712 -1.946 168.4 -122.2 277.7
B8 -1.181 -0.388 -2.906 137.4 9.7 257.8
O9 -1.929 -0.141 -3.931 -335.6 521.1 -289.9
O10 -0.722 -1.654 -2.726 -6.7 -106.3 -65.4
H11 0.286 -1.137 5.181 69.3 34.6 -203.2
H12 2.429 -0.078 1.674 -131.0 -33.1 -3.3
H13 1.105 -0.948 1.047 -95.2 -272.3 -176.0
H14 0.858 1.892 2.012 20.8 43.1 -26.5
H15 -0.360 2.354 -0.063 35.9 -71.5 41.4
H16 0.080 -0.657 -0.668 -4.5 -35.8 -9.3
H17 -2.257 0.939 -3.940 150.7 -464.4 17.2
H18 -1.043 -2.243 -3.447 41.9 68.6 87.2